Bond dissociation enthalpies of CSC1CCCC1C#N (calculated, isolated molecules, 298.15 K, from a machine-learned potential, ±2 kJ/mol)

bond: radicals formed | bond dissociation enthalpy (kJ/mol)
C-S: methyl radical, [CH3] + N#CC1CCCC1[S] | 312.1
C-S: C[S] + N#CC1[CH]CCC1 | 296.3
C-C: CSC1[CH]CCC1 + [C]#N | 491.1
C-H: [CH2]SC1CCCC1C#N + hydrogen atom, [H] | 393.8
C-H: CS[C]1CCCC1C#N + hydrogen atom, [H] | 380.6
C-H: CSC1[CH]CCC1C#N + hydrogen atom, [H] | 402.8
C-H: CSC1C[CH]CC1C#N + hydrogen atom, [H] | 404.5
C-H: CSC1CC[CH]C1C#N + hydrogen atom, [H] | 411.3
C-H: CSC1CCC[C]1C#N + hydrogen atom, [H] | 369.2